## Isomers, computed (gas phase, 298.15 K)

### C14H18N2O5 (±4 kJ/mol)

| isomer | ΔH relative to the lowest isomer listed (kJ/mol) |
| --- | --- |
| COC(=O)[C@H]1C[C@H](C(=O)Oc2cc[nH]n2)CCC[C@@H]1C=O | 179 |
| COC(=O)n1cccc1NC(=O)[C@@H]1CC[C@@H](C(=O)O)CC1 | 0 |
| COC(=O)c1ccc(C(=O)N[C@H]2CCOCN2)c(CO)c1 | 116 |
| NC(=O)c1ccccc1NC(=O)[C@@H]1OC[C@@H](CCO)CO1 | 100 |
| N[C@H]1CCC[C@@H](C(=O)CC(=O)O)[C@H]1NC(=O)c1ccoc1 | 82 |

### C17H20ClO3P (±1.3 kJ/mol)

| isomer | ΔH relative to the lowest isomer listed (kJ/mol) |
| --- | --- |
| CC[P@](C)[C@@H](Cc1c(Cl)ccc2cc(CO)ccc12)OC=O | 0 |
| CC[P@](C)[C@H](Cc1c(Cl)ccc2cc(CO)ccc12)OC=O | 1 |

### C7H13NO2 (±1.9 kJ/mol)

| isomer | ΔH relative to the lowest isomer listed (kJ/mol) |
| --- | --- |
| CO/C=C/N(C)C[C@H]1CO1 | 334 |
| COC(=O)CNCC1CC1 | 152 |
| CCCC(=O)CNC(C)=O | 0 |

### C8H9F3OSi (±2 kJ/mol)

| isomer | ΔH relative to the lowest isomer listed (kJ/mol) |
| --- | --- |
| FC(F)(F)[SiH2]COc1ccccc1 | 142 |
| FC(F)(F)c1ccc(CO[SiH3])cc1 | 0 |

### C12H17BrFN3O3S2 (±1.3 kJ/mol)

| isomer | ΔH relative to the lowest isomer listed (kJ/mol) |
| --- | --- |
| CS[C@H]1CCNC[C@H]1S(=O)(=O)c1c(O)c(NN)cc(Br)c1F | 4 |
| CS[C@H]1CCNC[C@@H]1S(=O)(=O)c1c(O)c(NN)cc(Br)c1F | 0 |

### C12H21N3OS (±3 kJ/mol)

| isomer | ΔH relative to the lowest isomer listed (kJ/mol) |
| --- | --- |
| CNc1snnc1C[C@H]1CCC[C@H](CCO)C1 | 159 |
| C#CN[C@]1(CC)CSC[C@H](NC(=O)CCN)C1 | 210 |
| NC(=O)[C@H]1NCC[C@H]2[C@@H]3CCCS[C@H]3NC[C@@H]21 | 0 |
| C(=N/[C@H]1OCCS1)/[C@H]1CN[C@@H]2NCCC[C@H]2C1 | 164 |
| C[C@H]1[C@H](CNc2ncc[nH]2)CCSCC[C@H]1O | 97 |
| COCCc1n[nH]cc1CN[C@H]1CCCSC1 | 178 |
| CCOc1nnc(NCC2CCCCCC2)s1 | 170 |

### C5H6ClNO (±0.8 kJ/mol)

| isomer | ΔH relative to the lowest isomer listed (kJ/mol) |
| --- | --- |
| N#C[C@H](O)/C=C\CCl | 11 |
| N#C[C@H](O)/C=C/CCl | 0 |

### C11H14O2 (±1 kJ/mol)

| isomer | ΔH relative to the lowest isomer listed (kJ/mol) |
| --- | --- |
| COc1ccc(/C=C/CCO)cc1 | 0 |
| COc1ccc(/C=C\CCO)cc1 | 8 |